Computed reaction energies (isolated molecules, 298.15 K, from a machine-learned potential, ±2 kJ/mol)

reaction: type | ΔH (kJ/mol)
CCC1CN1CCl + O = CCC1CN1CO + Cl: exchange of chlorine for hydroxyl | 19
CCC1CN1CCl + ClCl = CC(Cl)C1CN1CCl + Cl: chlorination of a saturated carbon | -130
CCC1CN1CCl + ClCl = CCC1CN1C(Cl)Cl + Cl: chlorination of a saturated carbon | -114
CCC1CN1CCl + C = CC + CC1CN1CCl: exchange of groups with methane | 13